Computed forces (±0.009 eV/Å), one bond to hydrogen stretched or pressed. Atoms in the order of the SMILES, hydrogens last

| molecule | bond | relaxed length (Å) | length (Å) | force on H, away from its neighbour (eV/Å) | energy above the relaxed shape (eV) |
| --- | --- | --- | --- | --- | --- |
| CCCN(C)/C=C/N(C)C | C5–H20 | 1.091 | 1.417 | -4.399 | 0.980 |